Calculated conformers of C1CC[C@H]2S[C@H](/N=N/[C@@H]3CSCS3)CC[C@@H]2C1 (gas phase, atoms numbered as in the SMILES, hydrogens last, from a machine-learned potential, ±0.1 kcal/mol)

conformer	shape	energy above the lowest (kcal/mol)
1	S5-C6-N7-N8 -29°; N7-N8-C9-C10 -135°	0.00
2	S5-C6-N7-N8 -23°; N7-N8-C9-C10 -131°	0.08
3	S5-C6-N7-N8 126°; N7-N8-C9-C10 20°	0.23
4	S5-C6-N7-N8 112°; N7-N8-C9-C10 -128°	0.62
5	S5-C6-N7-N8 111°; N7-N8-C9-C10 -128°	0.63